Reaction enthalpies from bond strengths, calculated (gas phase, 298.15 K, bond dissociation enthalpies in kcal/mol, ±0.5 kcal/mol)

CSC1=CC(c2ccncc2)C1 + ClCl → Cl + CSC1=CC(c2ccnc(Cl)c2)C1
Broken: H-C in CSC1=CC(c2ccncc2)C1 107.1, Cl-Cl in ClCl 57.8
Formed: H-Cl in Cl 103.0, C-Cl in CSC1=CC(c2ccnc(Cl)c2)C1 93.0
ΔH = 164.9 - 196.0 = -31.1 kcal/mol

N#CCOCS + F → FCS + N#CCO
Broken: C-O in N#CCOCS 82.9, F-H in F 136.3
Formed: C-F in FCS 105.6, O-H in N#CCO 107.3
ΔH = 219.2 - 212.9 = 6.3 kcal/mol

CC(C)CC(O)(O)C(N)=O + ClCl → Cl + CC(CCl)CC(O)(O)C(N)=O
Broken: H-C in CC(C)CC(O)(O)C(N)=O 101.8, Cl-Cl in ClCl 57.8
Formed: H-Cl in Cl 103.0, C-Cl in CC(CCl)CC(O)(O)C(N)=O 85.5
ΔH = 159.6 - 188.5 = -28.9 kcal/mol

CS(=O)(=O)CNCCN + Br → NCBr + CNCS(C)(=O)=O
Broken: C-C in CS(=O)(=O)CNCCN 76.5, Br-H in Br 87.2
Formed: C-Br in NCBr 68.1, C-H in CNCS(C)(=O)=O 92.4
ΔH = 163.7 - 160.5 = 3.2 kcal/mol

CCN1CCC(c2ccccc2)CC1 + Cl → ClN1CCC(c2ccccc2)CC1 + CC
Broken: N-C in CCN1CCC(c2ccccc2)CC1 80.6, Cl-H in Cl 103.0
Formed: N-Cl in ClN1CCC(c2ccccc2)CC1 59.6, C-H in CC 101.0
ΔH = 183.6 - 160.6 = 23.0 kcal/mol

O=C(O)c1nccnn1 + Cl → O=C(O)Cl + c1cnncn1
Broken: C-C in O=C(O)c1nccnn1 99.0, Cl-H in Cl 103.0
Formed: C-Cl in O=C(O)Cl 84.1, C-H in c1cnncn1 110.3
ΔH = 202.0 - 194.4 = 7.6 kcal/mol